Calculated bond strengths (isolated molecules, 298.15 K, ±0.02 eV)

CCc1nc(C(C)(C)C)c[nH]1

bond: radicals formed | bond dissociation enthalpy (eV)
C-C: methyl radical, [CH3] + [CH2]c1nc(C(C)(C)C)c[nH]1 | 3.352
C-C: ethyl radical, [CH2]C + CC(C)(C)c1c[nH][c]n1 | 4.692
C-C: CCc1n[c]c[nH]1 + tert-butyl radical, C[C](C)C | 4.625
C-C: CCc1nc([C](C)C)c[nH]1 + methyl radical, [CH3] | 3.359
C-H: [CH2]Cc1nc(C(C)(C)C)c[nH]1 + hydrogen atom, [H] | 4.390
C-H: C[CH]c1nc(C(C)(C)C)c[nH]1 + hydrogen atom, [H] | 3.754
C-H: [CH2]C(C)(C)c1c[nH]c(CC)n1 + hydrogen atom, [H] | 4.456
C-H: CCc1nc(C(C)(C)C)[c][nH]1 + hydrogen atom, [H] | 5.192
N-H: CCC1=NC(C(C)(C)C)=C[N]1 + hydrogen atom, [H] | 3.976

CCc1nc(C(C)C)c[nH]1

C-C: methyl radical, [CH3] + [CH2]c1nc(C(C)C)c[nH]1 | 3.346
C-C: ethyl radical, [CH2]C + CC(C)c1c[nH][c]n1 | 4.688
C-C: CCc1n[c]c[nH]1 + isopropyl radical, C[CH]C | 4.654
C-C: C[CH]c1c[nH]c(CC)n1 + methyl radical, [CH3] | 3.379
C-H: [CH2]Cc1nc(C(C)C)c[nH]1 + hydrogen atom, [H] | 4.385
C-H: C[CH]c1nc(C(C)C)c[nH]1 + hydrogen atom, [H] | 3.748
C-H: CCc1nc([C](C)C)c[nH]1 + hydrogen atom, [H] | 3.758
C-H: [CH2]C(C)c1c[nH]c(CC)n1 + hydrogen atom, [H] | 4.433
C-H: CCc1nc(C(C)C)[c][nH]1 + hydrogen atom, [H] | 5.195
N-H: CCC1=NC(C(C)C)=C[N]1 + hydrogen atom, [H] | 3.957